Computed bonds broken and formed (isolated molecules, 298.15 K, bond dissociation enthalpies in kJ/mol, from a machine-learned potential, ±2 kJ/mol)

CP(C)C(C)(N)C#N + ClCl (chlorine) → Cl (hydrogen chloride) + CP(CCl)C(C)(N)C#N: ΔH -105.1 kJ/mol
  broken: H-C in CP(C)C(C)(N)C#N 412.1, Cl-Cl in ClCl (chlorine) 242.0
  formed: H-Cl in Cl (hydrogen chloride) 431.1, C-Cl in CP(CCl)C(C)(N)C#N 328.1